Calculated geometry (gas phase, Å, at the energy minimum)

30
C12H14F3P
C 0.56 2.14 1.03
H 1.91 -2.75 -1.17
F -4.89 -0.31 -0.17
P 1.26 0.80 2.08
H 1.28 2.50 0.30
C 2.29 -1.73 -1.16
H 3.35 2.09 1.84
H 3.41 0.96 3.21
C -1.78 -0.20 -1.98
C -2.26 -1.00 0.24
C 2.78 1.67 2.67
C 2.06 -0.26 0.84
H 0.26 2.96 1.69
H 2.49 2.46 3.35
H -0.33 1.78 0.51
C -4.17 -0.44 -1.28
H 2.22 -1.35 -2.18
F -4.45 0.61 -2.07
C -2.70 -0.53 -0.99
H 0.29 -0.06 -2.50
H -2.13 0.16 -2.94
C 1.49 -0.88 -0.21
H -2.98 -1.26 1.01
H -0.55 -1.47 1.45
C 0.04 -0.77 -0.49
H 3.12 -0.42 0.99
C -0.42 -0.33 -1.74
C -0.90 -1.12 0.49
F -4.62 -1.53 -1.92
H 3.34 -1.74 -0.88

Structure: C/C(=C/P(C)C)c1ccc(C(F)(F)F)cc1

29
C11H14NO2P
C 2.80 1.06 -0.32
C 2.70 2.44 -0.22
C -2.06 0.77 -1.06
C 1.63 0.32 -0.39
P -2.33 -2.23 0.16
H -2.79 -1.60 2.47
C 1.47 3.09 -0.20
H -1.20 -3.76 -1.35
H 0.00 -1.47 0.63
H 3.77 0.60 -0.36
O 4.99 2.65 -0.16
H -0.54 -3.92 0.29
H -3.10 -3.31 2.19
H 1.44 4.16 -0.12
N 3.92 3.24 -0.14
H -1.43 -2.74 2.40
H -0.64 2.82 -0.26
C -0.87 0.12 -0.41
C -2.41 -2.50 1.98
H -2.86 0.04 -1.21
O 3.81 4.46 -0.07
C -1.45 -3.78 -0.29
H -2.11 -4.63 -0.12
C -0.90 -1.11 0.13
H -1.79 1.20 -2.02
H -2.45 1.57 -0.44
H 1.70 -0.76 -0.50
C 0.32 2.32 -0.27
C 0.37 0.93 -0.36

Structure: C/C(=C\P(C)C)c1ccc([N+](=O)[O-])cc1

19
C4H9BO4S
O 2.59 0.41 0.30
S 1.65 1.25 -0.39
H -0.15 0.62 -1.83
H -1.81 -2.76 0.53
H 1.83 3.03 1.07
O 2.06 1.98 -1.55
B -1.59 -1.39 -0.85
H 0.61 1.85 1.64
H 1.00 -0.68 1.54
H 0.22 2.98 0.30
H -0.69 -1.10 1.89
C -0.34 -0.69 -0.18
H -2.82 -1.40 -2.34
C 0.99 2.40 0.78
H 0.37 -2.26 1.10
C 0.24 0.30 -0.87
O -2.07 -0.90 -2.02
C 0.12 -1.20 1.16
O -2.21 -2.46 -0.28

Structure: C/C(=C\S(C)(=O)=O)B(O)O